Calculated geometry (gas phase, Å, at the energy minimum)

CCCN(C=O)C[C@H]1CO1, C7H13NO2

Rotational constants (GHz): 1.990, 0.931, 0.733

23
C7H13NO2
H -1.8668 -2.4497 1.4166
C 0.8364 1.3624 -2.4329
H -0.8395 -1.8164 3.6015
C -0.4330 1.4119 -1.5963
C -0.5961 -1.2380 2.7204
C -0.1714 1.1696 -0.1139
H -1.2974 -1.1140 -0.6290
H -1.1547 0.6810 -1.9661
H 1.3174 0.3871 -2.3630
C -1.1909 -1.6009 1.4420
H 2.2501 0.5787 0.4013
N 0.3569 -0.1561 0.1692
C 1.6725 -0.3574 0.4157
H 1.5517 2.1128 -2.0938
H 0.3533 -0.7212 2.7310
H 0.5599 1.8945 0.2485
O -1.6910 -0.4823 2.1770
H -0.9092 2.3892 -1.6940
H 0.6242 1.5539 -3.4830
C -0.5283 -1.2991 0.1220
O 2.1832 -1.4394 0.6385
H 0.0519 -2.1694 -0.1842
H -1.0794 1.3027 0.4724

CCCN(C=O)COC, C6H13NO2

Rotational constants (GHz): 1.761, 1.241, 0.896

22
C6H13NO2
H -0.0854 1.1828 1.4557
C -0.2923 1.4283 0.4132
H 3.2430 -0.5746 -0.6144
C -1.1764 0.3344 -0.1691
C -0.7000 -1.6730 1.1062
C 2.3241 -1.0772 -0.3300
H 0.3485 -2.5838 -0.9659
H -1.3693 0.5266 -1.2259
H -0.3483 3.5697 0.7436
C -0.9721 2.7857 0.3187
H -2.1294 0.3159 0.3592
H 1.9709 -0.6697 0.6197
O 1.3933 -0.8536 -1.3711
H -1.9200 2.7837 0.8570
H 0.6578 1.4409 -0.1218
N -0.5938 -0.9962 -0.0672
C 0.1754 -1.5200 -1.1592
H -1.1778 3.0492 -0.7194
H -0.3810 -1.4020 -2.0866
H -0.2059 -2.6561 1.0742
O -1.2812 -1.2643 2.0904
H 2.5199 -2.1466 -0.2074

CCCN(C=O)COc1ccccc1, C11H15NO2

Rotational constants (GHz): 1.007, 0.535, 0.475

29
C11H15NO2
C -1.4915 -0.0902 -1.9938
H 3.4605 0.0580 2.8367
C 1.4797 -0.6350 2.3847
O -1.1158 1.3158 0.6370
C -1.7469 -1.9205 -0.3904
H -2.2244 0.6901 -2.2082
N -1.7476 -0.5848 -0.6482
H 0.0924 1.2961 -1.5636
C 1.0700 1.8560 1.2411
C 0.0485 0.9076 1.2355
H -1.6818 -0.9135 -2.6851
H 0.8852 2.8209 0.7908
H -2.9655 0.9438 0.0484
H 0.9788 -0.9684 -0.9526
H -1.5206 -2.5142 -1.2874
H 1.6307 -1.6101 2.8261
C 0.2435 -0.3442 1.8084
H 3.0796 2.2907 1.8205
H 0.8491 -1.4737 -2.6414
O -1.9686 -2.4331 0.6887
H -2.3761 -0.2183 1.2704
H -0.5319 -1.0963 1.8050
C -0.0785 0.4399 -2.2149
C -2.1151 0.3516 0.3816
C 0.9926 -0.6150 -1.9832
C 2.2918 1.5506 1.8197
C 2.5057 0.2989 2.3924
H 1.9837 -0.2078 -2.1754
H -0.0277 0.8051 -3.2431

CCCN(C=O)CSC, C6H13NOS

Rotational constants (GHz): 1.958, 0.895, 0.692

22
C6H13NOS
C -2.7312 1.4590 -1.2055
H -3.4625 1.5220 -2.0073
C 0.2851 -1.1104 -0.3416
O -1.4061 1.0942 1.9398
C -0.9116 0.1174 1.4120
C -0.0867 1.3526 -0.4934
S -1.1072 1.4481 -1.9841
H 2.2397 -0.3865 -0.8783
H -0.3479 2.1630 0.1818
N -0.2305 0.1169 0.2370
H 0.9412 1.4770 -0.8308
H -0.0756 -1.1792 -1.3693
H 2.0943 -2.1247 -0.8112
H -0.9703 -0.8871 1.8565
H -2.8963 0.5433 -0.6431
H 3.4412 -1.2807 1.1188
H -2.8350 2.3162 -0.5455
H 2.0930 -0.2730 1.6346
H 1.9534 -2.0275 1.6952
H -0.1489 -1.9410 0.2171
C 2.3564 -1.1949 1.1173
C 1.8057 -1.2046 -0.3002

CCCN(C=O)Cc1ccc(F)cc1, C11H14FNO

Rotational constants (GHz): 1.113, 0.423, 0.388

28
C11H14FNO
H 2.3447 -0.7303 2.0469
C -0.5652 -1.4654 -0.8415
H -1.6803 3.0694 -1.1069
H 0.3684 0.2052 3.2927
H -2.0792 0.7226 -0.3490
C 1.4186 -0.4773 1.5265
N -0.6102 -1.6166 0.6053
H 1.2376 -2.5212 0.8496
F 0.3090 3.8065 -2.5721
H -1.5239 -1.8198 -1.2183
H -0.2548 0.8736 1.7827
C -0.3251 -0.0512 -1.3097
H 1.4629 -0.5208 -2.3967
C -1.0034 2.2713 -1.3733
H 1.7029 -0.0856 0.5493
H 0.3640 -2.1670 2.3344
H -1.7222 -1.7818 2.3124
C -1.8107 -1.6041 1.2307
H 0.2218 -2.1182 -1.2221
C 0.6254 -1.7689 1.3521
C 0.1013 2.5437 -2.1621
C 0.6532 0.5789 2.3079
C -1.2142 0.9648 -0.9526
C 0.7704 0.2600 -2.1092
H 1.2575 1.4729 2.4510
C 0.9949 1.5630 -2.5454
O -2.8836 -1.4225 0.6844
H 1.8402 1.8188 -3.1668

CCCN(C=O)Cc1ccco1, C9H13NO2

Rotational constants (GHz): 1.258, 0.819, 0.622

25
C9H13NO2
H -1.3242 -1.4769 1.1326
C -0.0560 -1.4273 -0.5632
N -1.5162 0.3899 0.2476
H -1.4702 2.1170 1.3559
H 0.8461 2.7169 0.3372
H 2.3183 -1.9586 -2.7576
C 1.1770 1.6978 0.5432
C 0.3916 1.0913 1.6958
C 2.0433 -2.0459 -0.6063
C 1.6860 -1.8375 -1.8965
C 0.3125 -1.4345 -1.8692
H 0.7329 0.0724 1.8812
C -1.3194 -1.0496 0.1308
C -1.9996 1.0455 -0.8321
H 1.0534 1.1137 -0.3686
H 0.5720 1.6549 2.6135
H -2.1631 -1.4467 -0.4298
H -2.1192 2.1243 -0.6568
H -0.3229 -1.1635 -2.6933
O -2.2880 0.5160 -1.8902
H -1.6292 0.6452 2.3068
O 0.9952 -1.8016 0.2257
H 2.2402 1.7325 0.7746
H 2.9530 -2.3655 -0.1338
C -1.1137 1.0900 1.4525